Calculated positions (Å), a relaxed molecule. Atoms in the order of the SMILES, hydrogens last

FC(F)(F)[C@@H]1C=C(Br)C1:

atom x y z
F1 -0.347 2.024 -1.610
C2 -0.205 0.702 -1.445
F3 1.057 0.397 -1.758
F4 -0.994 0.101 -2.344
C5 -0.566 0.290 -0.045
C6 0.387 0.735 1.048
C7 0.688 -0.527 1.365
Br8 1.789 -1.291 2.657
C9 -0.192 -1.179 0.330
H10 -1.614 0.541 0.117
H11 0.682 1.705 1.413
H12 -1.019 -1.769 0.717
H13 0.334 -1.729 -0.447